# Conformers, computed (isolated molecules, atoms numbered as in the SMILES, hydrogens last, machine-learned potential, ±0.1 kcal/mol)

## CC(=O)N1CC[C@H](O)CC1=O

conformer: shape, energy above the lowest (kcal/mol)
1: C1-C2-N4-C5 -174°; C6-C7-O8-H20 -178°, 0.00
2: C1-C2-N4-C5 173°; C6-C7-O8-H20 65°, 0.46
3: C1-C2-N4-C5 176°; C6-C7-O8-H20 -177°, 0.91
4: C1-C2-N4-C5 173°; C6-C7-O8-H20 -61°, 1.02
5: C1-C2-N4-C5 -179°; C6-C7-O8-H20 68°, 1.19

## CC(=O)N1CC[C@H]([N+](=O)[O-])CC1=O

1: C1-C2-N4-C5 -175°; C6-C7-N8-O9 -99°, 0.00
2: C1-C2-N4-C5 173°; C6-C7-N8-O9 114°, 0.67
3: C1-C2-N4-C5 179°; C6-C7-N8-O9 126°, 0.87
4: C1-C2-N4-C5 173°; C6-C7-N8-O9 -53°, 1.35
5: C1-C2-N4-C5 174°; C6-C7-N8-O9 110°, 1.36